**Enthalpies of homolysis (computed, isolated molecules, 298.15 K, from a machine-learned potential, ±0.5 kcal/mol)**

OC1CCC(Br)CC1:

bond: radicals formed | enthalpy of homolysis (kcal/mol)
C-Br: OC1CC[CH]CC1 + [Br] (bromine atom) | 72.3
C-H: O[C]1CCC(Br)CC1 + [H] (hydrogen atom) | 94.4
C-O: [OH] (hydroxyl radical) + BrC1CC[CH]CC1 | 96.0
C-H: OC1C[CH]C(Br)CC1 + [H] (hydrogen atom) | 96.4
C-H: OC1CC[C](Br)CC1 + [H] (hydrogen atom) | 97.9
C-H: OC1[CH]CC(Br)CC1 + [H] (hydrogen atom) | 100.2
O-H: [O]C1CCC(Br)CC1 + [H] (hydrogen atom) | 105.9

C=COCC(=C)C=C:

C-O: C=C[O] + [CH2]C(=C)C=C | 53.5
C-H: C=CO[CH]C(=C)C=C + [H] (hydrogen atom) | 86.2
C-C: [CH2]OC=C + C=[C]C=C | 89.6
C-O: [CH]=C (vinyl radical) + C=CC(=C)C[O] | 100.8
C-H: C=[C]C(=C)COC=C + [H] (hydrogen atom) | 102.7
C-H: C=[C]OCC(=C)C=C + [H] (hydrogen atom) | 109.9
C-H: [CH]=CC(=C)COC=C + [H] (hydrogen atom) | 110.7
C-H: [CH]=COCC(=C)C=C + [H] (hydrogen atom) | 112.9
C-H: [CH]=C(C=C)COC=C + [H] (hydrogen atom) | 113.3
C-C: C=[C]COC=C + [CH]=C (vinyl radical) | 114.4

O=C=CC=Cc1ccc(C(F)(F)F)cc1:

C-H: O=C=[C]C=Cc1ccc(C(F)(F)F)cc1 + [H] (hydrogen atom) | 93.9
C-H: O=C=C[C]=Cc1ccc(C(F)(F)F)cc1 + [H] (hydrogen atom) | 105.7
C-H: O=C=CC=[C]c1ccc(C(F)(F)F)cc1 + [H] (hydrogen atom) | 105.9
C-C: [CH]=C=O + [CH]=Cc1ccc(C(F)(F)F)cc1 | 107.8
C-C: O=C=CC=Cc1cc[c]cc1 + F[C](F)F | 111.1
C-H: O=C=CC=Cc1[c]cc(C(F)(F)F)cc1 + [H] (hydrogen atom) | 112.3
C-H: O=C=CC=Cc1c[c]c(C(F)(F)F)cc1 + [H] (hydrogen atom) | 113.9
C-F: O=C=CC=Cc1ccc([C](F)F)cc1 + [F] (fluorine atom) | 117.2
C-C: [CH]=CC=C=O + FC(F)(F)c1cc[c]cc1 | 118.6

CC(=O)NCCc1cccc(C(N)=O)c1:

C-C: [CH2]NC(C)=O + [CH2]c1cccc(C(N)=O)c1 | 76.1
C-H: CC(=O)NC[CH]c1cccc(C(N)=O)c1 + [H] (hydrogen atom) | 88.9
C-C: [CH3] (methyl radical) + NC(=O)c1cccc(CCN[C]=O)c1 | 90.3
C-H: CC(=O)N[CH]Cc1cccc(C(N)=O)c1 + [H] (hydrogen atom) | 96.7
C-H: [CH2]C(=O)NCCc1cccc(C(N)=O)c1 + [H] (hydrogen atom) | 98.8
C-N: C[C]=O (acetyl radical) + [NH]CCc1cccc(C(N)=O)c1 | 99.9
C-N: CC([NH])=O + [CH2]Cc1cccc(C(N)=O)c1 | 100.7
C-N: CC(=O)NCCc1cccc([C]=O)c1 + [NH2] (amino radical) | 101.1
C-C: CC(=O)NCCc1c[c]ccc1 + N[C]=O | 103.7
C-C: [CH2]CNC(C)=O + NC(=O)c1c[c]ccc1 | 108.3
N-H: CC(=O)[N]CCc1cccc(C(N)=O)c1 + [H] (hydrogen atom) | 108.5
C-H: CC(=O)NCCc1[c]c(C(N)=O)ccc1 + [H] (hydrogen atom) | 110.8
C-H: CC(=O)NCCc1[c]ccc(C(N)=O)c1 + [H] (hydrogen atom) | 112.5
C-H: CC(=O)NCCc1c[c]cc(C(N)=O)c1 + [H] (hydrogen atom) | 112.6
N-H: CC(=O)NCCc1cccc(C([NH])=O)c1 + [H] (hydrogen atom) | 113.6
C-H: CC(=O)NCCc1cc[c]c(C(N)=O)c1 + [H] (hydrogen atom) | 113.7

CCCC(O)C#N:

C-C: [CH2]CC + N#C[CH]O | 78.6
C-O: CCC[CH]C#N + [OH] (hydroxyl radical) | 84.8
C-H: CCC[C](O)C#N + [H] (hydrogen atom) | 85.5
C-C: [CH3] (methyl radical) + [CH2]CC(O)C#N | 89.3
C-C: [CH2]C (ethyl radical) + [CH2]C(O)C#N | 90.9
C-H: C[CH]CC(O)C#N + [H] (hydrogen atom) | 99.0
C-H: CC[CH]C(O)C#N + [H] (hydrogen atom) | 101.0
C-H: [CH2]CCC(O)C#N + [H] (hydrogen atom) | 101.3
O-H: CCCC([O])C#N + [H] (hydrogen atom) | 107.6
C-C: CCC[CH]O + [C]#N | 114.1

OCN1CCC(S)C1:

C-S: OCN1C[CH]CC1 + [SH] (sulfanyl radical) | 72.3
C-N: [CH2]O + SC1CC[N]C1 | 79.1
S-H: OCN1CCC([S])C1 + [H] (hydrogen atom) | 87.6
C-H: OCN1[CH]C(S)CC1 + [H] (hydrogen atom) | 87.9
C-O: [OH] (hydroxyl radical) + [CH2]N1CCC(S)C1 | 89.9
C-H: OCN1[CH]CC(S)C1 + [H] (hydrogen atom) | 90.7
C-H: OCN1CC[C](S)C1 + [H] (hydrogen atom) | 92.1
C-H: O[CH]N1CCC(S)C1 + [H] (hydrogen atom) | 93.2
C-H: OCN1C[CH]C(S)C1 + [H] (hydrogen atom) | 96.0
O-H: [O]CN1CCC(S)C1 + [H] (hydrogen atom) | 104.9

CC(C)(Cc1ccccc1)Cc1ccccc1:

C-C: C[C](C)Cc1ccccc1 + [CH2]c1ccccc1 (benzyl radical) | 74.7
C-C: [CH3] (methyl radical) + C[C](Cc1ccccc1)Cc1ccccc1 | 86.5
C-H: CC(C)([CH]c1ccccc1)Cc1ccccc1 + [H] (hydrogen atom) | 90.4
C-H: [CH2]C(C)(Cc1ccccc1)Cc1ccccc1 + [H] (hydrogen atom) | 102.4
C-C: [CH2]C(C)(C)Cc1ccccc1 + [c]1ccccc1 (phenyl radical) | 103.2
C-H: CC(C)(Cc1[c]cccc1)Cc1ccccc1 + [H] (hydrogen atom) | 112.2
C-H: CC(C)(Cc1c[c]ccc1)Cc1ccccc1 + [H] (hydrogen atom) | 112.4
C-H: CC(C)(Cc1cc[c]cc1)Cc1ccccc1 + [H] (hydrogen atom) | 112.8

CCC(C)P(=O)(O)O:

C-C: [CH2]C (ethyl radical) + C[CH]P(=O)(O)O | 86.3
C-C: CC[CH]P(=O)(O)O + [CH3] (methyl radical) | 87.6
C-C: [CH3] (methyl radical) + [CH2]C(C)P(=O)(O)O | 88.7
C-P: C[CH]CC + O=[P](O)O | 89.6
C-H: CC[C](C)P(=O)(O)O + [H] (hydrogen atom) | 95.5
C-H: C[CH]C(C)P(=O)(O)O + [H] (hydrogen atom) | 97.6
C-H: [CH2]C(CC)P(=O)(O)O + [H] (hydrogen atom) | 100.8
C-H: [CH2]CC(C)P(=O)(O)O + [H] (hydrogen atom) | 101.2
O-H: CCC(C)P([O])(=O)O + [H] (hydrogen atom) | 114.5
O-P: CCC(C)[P](=O)O + [OH] (hydroxyl radical) | 120.4